**Geometry and vibrations (calculated, isolated molecules, Å, at the energy minimum)**

C1CC[C@@H]2OCNC[C@H]2C1, C8H15NO

25
C8H15NO
C -1.5426 1.7867 -0.0796
C -0.6785 1.8759 -1.3352
C -0.1847 0.4995 -1.7749
C 0.5462 -0.1825 -0.6397
O 0.9877 -1.4601 -1.0725
C 1.7224 -2.1086 -0.0422
N 0.9835 -2.3270 1.1700
C 0.4289 -1.0715 1.6722
C -0.3358 -0.3063 0.5985
C -0.8017 1.0723 1.0472
H -1.8480 2.7843 0.2389
H -2.4569 1.2327 -0.3110
H -1.2350 2.3485 -2.1450
H 0.1833 2.5176 -1.1295
H -1.0298 -0.1293 -2.0662
H 0.4767 0.5768 -2.6381
H 1.4307 0.4188 -0.3680
H 2.5988 -1.4982 0.2040
H 2.0440 -3.0598 -0.4558
H 0.2313 -2.9788 0.9836
H -0.2053 -1.2808 2.5341
H 1.2637 -0.4581 2.0260
H -1.2110 -0.9007 0.3083
H -1.4376 0.9825 1.9306
H 0.0696 1.6661 1.3443

Frequencies (harmonic, cm-1): 136, 144, 242, 307, 312, 356, 384, 416, 435, 480, 521, 551, 647, 792, 809, 854, 864, 885, 924, 956, 957, 1005, 1016, 1062, 1071, 1082, 1106, 1118, 1130, 1165, 1185, 1209, 1236, 1257, 1277, 1290, 1313, 1331, 1352, 1357, 1368, 1378, 1384, 1392, 1405, 1415, 1417, 1487, 1493, 1494, 1497, 1503, 1508, 1510, 2927, 3000, 3005, 3012, 3021, 3022, 3026, 3038, 3066, 3078, 3083, 3085, 3094, 3134, 3519
Zero-point energy: 603 kJ/mol
Entropy at 298.15 K (vibrations below 60 cm^-1 counted as 60): 371.4 J/(mol K)
Rotational constants (GHz): 2.556, 1.074, 0.810

O=[N+]([O-])/C=C/Br, C2H2BrNO2

8
C2H2BrNO2
O -0.3966 -1.5472 1.7087
N -0.5757 -0.5343 1.0467
O -1.4465 0.2992 1.2461
C 0.3442 -0.3388 -0.0641
C 0.2088 0.7309 -0.8362
Br 1.3479 1.0424 -2.2760
H 1.0795 -1.1190 -0.1546
H -0.5616 1.4667 -0.6706

Frequencies (harmonic, cm-1): 109, 171, 177, 266, 495, 690, 714, 822, 846, 947, 978, 1199, 1281, 1385, 1587, 1663, 3240, 3266
Zero-point energy: 119 kJ/mol
Entropy at 298.15 K (vibrations below 60 cm^-1 counted as 60): 338.3 J/(mol K)
Rotational constants (GHz): 11.169, 0.822, 0.766